Enthalpies of homolysis, calculated (isolated molecules, 298.15 K, ±2 kJ/mol):

CN(CF)c1cc(Cl)ccc1OC(F)(F)F

bond: radicals formed | enthalpy of homolysis (kJ/mol)
C-F: CN(CF)c1cc(Cl)ccc1O[C](F)F + [F] (fluorine atom) | 536.0
C-H: CN(CF)c1cc(Cl)[c]cc1OC(F)(F)F + [H] (hydrogen atom) | 483.1
C-H: CN(CF)c1cc(Cl)c[c]c1OC(F)(F)F + [H] (hydrogen atom) | 481.4
C-H: CN(CF)c1[c]c(Cl)ccc1OC(F)(F)F + [H] (hydrogen atom) | 481.0
C-F: [CH2]N(C)c1cc(Cl)ccc1OC(F)(F)F + [F] (fluorine atom) | 460.4
C-O: CN(CF)c1[c]ccc(Cl)c1 + [O]C(F)(F)F | 452.3
C-N: C[N]CF + FC(F)(F)Oc1[c]cc(Cl)cc1 | 412.3
C-H: CN([CH]F)c1cc(Cl)ccc1OC(F)(F)F + [H] (hydrogen atom) | 412.1
C-Cl: CN(CF)c1c[c]ccc1OC(F)(F)F + [Cl] (chlorine atom) | 403.6
C-H: [CH2]N(CF)c1cc(Cl)ccc1OC(F)(F)F + [H] (hydrogen atom) | 395.9
C-N: C[N]c1cc(Cl)ccc1OC(F)(F)F + [CH2]F | 334.8
C-N: [CH3] (methyl radical) + FC[N]c1cc(Cl)ccc1OC(F)(F)F | 318.2
C-O: CN(CF)c1cc(Cl)ccc1[O] + F[C](F)F | 313.4

CCc1cccc(NC(C)=O)n1

C-H: CCc1cc[c]c(NC(C)=O)n1 + [H] (hydrogen atom) | 479.2
C-H: CCc1[c]ccc(NC(C)=O)n1 + [H] (hydrogen atom) | 476.7
C-H: CCc1c[c]cc(NC(C)=O)n1 + [H] (hydrogen atom) | 469.5
C-N: CCc1ccc[c]n1 + CC([NH])=O | 462.6
N-H: CCc1cccc([N]C(C)=O)n1 + [H] (hydrogen atom) | 436.0
C-H: [CH2]Cc1cccc(NC(C)=O)n1 + [H] (hydrogen atom) | 426.3
C-C: [CH2]C (ethyl radical) + CC(=O)Nc1ccc[c]n1 | 416.9
C-H: [CH2]C(=O)Nc1cccc(CC)n1 + [H] (hydrogen atom) | 409.6
C-C: CCc1cccc(N[C]=O)n1 + [CH3] (methyl radical) | 369.9
C-H: C[CH]c1cccc(NC(C)=O)n1 + [H] (hydrogen atom) | 367.3
C-N: CCc1cccc([NH])n1 + C[C]=O (acetyl radical) | 364.6
C-C: [CH3] (methyl radical) + [CH2]c1cccc(NC(C)=O)n1 | 330.3

CCOS(C)(=O)=O

C-H: [CH2]S(=O)(=O)OCC + [H] (hydrogen atom) | 440.3
C-H: [CH2]COS(C)(=O)=O + [H] (hydrogen atom) | 431.6
C-H: C[CH]OS(C)(=O)=O + [H] (hydrogen atom) | 410.6
C-C: [CH3] (methyl radical) + [CH2]OS(C)(=O)=O | 382.5
C-O: [CH2]C (ethyl radical) + CS([O])(=O)=O | 369.4
O-S: CC[O] + C[S](=O)=O | 341.4
C-S: CCO[S](=O)=O + [CH3] (methyl radical) | 327.6

CS(=O)CCOS(C)(=O)=O

C-H: [CH2]S(=O)(=O)OCCS(C)=O + [H] (hydrogen atom) | 434.8
C-H: [CH2]S(=O)CCOS(C)(=O)=O + [H] (hydrogen atom) | 424.8
C-H: CS(=O)[CH]COS(C)(=O)=O + [H] (hydrogen atom) | 417.7
C-H: CS(=O)C[CH]OS(C)(=O)=O + [H] (hydrogen atom) | 404.4
C-C: [CH2]S(C)=O + [CH2]OS(C)(=O)=O | 383.3
C-O: [CH2]CS(C)=O + CS([O])(=O)=O | 366.1
O-S: CS(=O)CC[O] + C[S](=O)=O | 344.7
C-S: CS(=O)CCO[S](=O)=O + [CH3] (methyl radical) | 336.7
C-S: C[S]=O + [CH2]COS(C)(=O)=O | 234.8
C-S: [CH3] (methyl radical) + CS(=O)(=O)OCC[S]=O | 231.2

COC(=O)CN(C)C(=O)CC1CC1

C-H: COC(=O)CN(C)C(=O)CC1[CH]C1 + [H] (hydrogen atom) | 454.5
C-H: COC(=O)CN(C)C(=O)C[C]1CC1 + [H] (hydrogen atom) | 441.4
C-O: C[O] (methoxy radical) + CN(C[C]=O)C(=O)CC1CC1 | 420.2
C-H: [CH2]OC(=O)CN(C)C(=O)CC1CC1 + [H] (hydrogen atom) | 417.5
C-C: [CH2]C(=O)N(C)CC(=O)OC + [CH]1CC1 | 398.2
C-H: [CH2]N(CC(=O)OC)C(=O)CC1CC1 + [H] (hydrogen atom) | 390.7
C-N: C[N]CC(=O)OC + O=[C]CC1CC1 | 389.2
C-H: COC(=O)CN(C)C(=O)[CH]C1CC1 + [H] (hydrogen atom) | 381.0
C-O: [CH3] (methyl radical) + CN(CC([O])=O)C(=O)CC1CC1 | 372.2
C-N: COC(=O)C[N]C(=O)CC1CC1 + [CH3] (methyl radical) | 371.5
C-C: CO[C]=O + [CH2]N(C)C(=O)CC1CC1 | 363.1
C-H: COC(=O)[CH]N(C)C(=O)CC1CC1 + [H] (hydrogen atom) | 362.8
C-N: [CH2]C(=O)OC + C[N]C(=O)CC1CC1 | 357.6
C-C: COC(=O)CN(C)[C]=O + [CH2]C1CC1 | 349.7

CC(C)(CO)C(=O)O

O-H: CC(C)(CO)C([O])=O + [H] (hydrogen atom) | 461.7
C-O: CC(C)([C]=O)CO + [OH] (hydroxyl radical) | 457.5
O-H: CC(C)(C[O])C(=O)O + [H] (hydrogen atom) | 447.3
C-H: [CH2]C(C)(CO)C(=O)O + [H] (hydrogen atom) | 428.7
C-O: [CH2]C(C)(C)C(=O)O + [OH] (hydroxyl radical) | 406.5
C-H: CC(C)([CH]O)C(=O)O + [H] (hydrogen atom) | 399.8
C-C: C[C](C)CO + O=[C]O | 384.7
C-C: [CH3] (methyl radical) + C[C](CO)C(=O)O | 344.8
C-C: C[C](C)C(=O)O + [CH2]O | 329.3

C=CN(C)CC1CCC1

C-H: [CH]=CN(C)CC1CCC1 + [H] (hydrogen atom) | 472.1
C-H: C=[C]N(C)CC1CCC1 + [H] (hydrogen atom) | 447.0
C-H: C=CN(C)CC1C[CH]C1 + [H] (hydrogen atom) | 418.9
C-H: C=CN(C)CC1[CH]CC1 + [H] (hydrogen atom) | 418.8
C-H: C=CN(C)C[C]1CCC1 + [H] (hydrogen atom) | 412.3
C-N: [CH]=C (vinyl radical) + C[N]CC1CCC1 | 399.3
C-H: [CH2]N(C=C)CC1CCC1 + [H] (hydrogen atom) | 380.9
C-H: C=CN(C)[CH]C1CCC1 + [H] (hydrogen atom) | 376.1
C-C: [CH2]N(C)C=C + [CH]1CCC1 | 338.7
C-N: C=C[N]C + [CH2]C1CCC1 | 289.5
C-N: C=C[N]CC1CCC1 + [CH3] (methyl radical) | 288.2